# Conformers of CN(c1cncnc1)[C@@]1(O)CNc2cc[nH]c2[C@@H]1F, calculated (isolated molecules, atoms numbered as in the SMILES, hydrogens last, ±0.4 kJ/mol)

| conformer | shape | ΔE (kJ/mol) |
| --- | --- | --- |
| 1 | C1-N2-C3-C4 -67°; C1-N2-C9-O10 48°; N2-C9-O10-H26 -154° | 0.0 |
| 2 | C1-N2-C3-C4 117°; C1-N2-C9-O10 65°; N2-C9-O10-H26 152° | 5.2 |
| 3 | C1-N2-C3-C4 156°; C1-N2-C9-O10 -118°; N2-C9-O10-H26 -158° | 7.8 |